Computed bond strengths of CC(=O)NC1CCCC1 (acetamidocyclopentane) (isolated molecules, 298.15 K, ±0.02 eV):

bond: radicals formed; bond dissociation enthalpy (eV)
- N-H: CC(=O)[N]C1CCCC1 + [H] (hydrogen atom); 4.614
- C-H: [CH2]C(=O)NC1CCCC1 + [H] (hydrogen atom); 4.270
- C-N: C[C]=O (acetyl radical) + [NH]C1CCCC1; 4.190
- C-H: CC(=O)NC1[CH]CCC1 + [H] (hydrogen atom); 4.187
- C-H: CC(=O)NC1C[CH]CC1 + [H] (hydrogen atom); 4.164
- C-N: CC([NH])=O + [CH]1CCCC1; 4.037
- C-H: CC(=O)N[C]1CCCC1 + [H] (hydrogen atom); 3.987
- C-C: [CH3] (methyl radical) + O=[C]NC1CCCC1; 3.809